## Tautomers, calculated (isolated molecules, 298.15 K, ±1.7 kJ/mol)

tautomer A: tautomer B, ΔH (A to B) (kJ/mol), ΔG (A to B) (kJ/mol), B at equilibrium (%)
C=CCC(=O)N(C)CS: C=CC=C(O)N(C)CS, 74.2, 73.1, <1
C=CCCN(C)C(C)=O: C=CCCN(C)C(=C)O, 102.3, 102.4, <1
C=CCN(C)C(=O)CC: C=CCN(C)C(O)=CC, 101.4, 102.3, <1
C=CCN(C)C(=O)CF: C=CCN(C)C(O)=CF, 100.1, 102.4, <1